Computed bond dissociation enthalpies (gas phase, 298.15 K, some bonds left out, from a machine-learned potential, ±0.5 kcal/mol)

[N-]=[N+]=NC(=O)CBr:

{"bond": "C-N", "radicals_formed": "[N]=[N+]=[N-] + O=[C]CBr", "bond_dissociation_enthalpy_kcal_per_mol": 75.8}
{"bond": "C-C", "radicals_formed": "[N-]=[N+]=N[C]=O + [CH2]Br", "bond_dissociation_enthalpy_kcal_per_mol": 85.3}
{"bond": "C-Br", "radicals_formed": "[CH2]C(=O)N=[N+]=[N-] + bromine atom ([Br])", "bond_dissociation_enthalpy_kcal_per_mol": 61.6}
{"bond": "C-H", "radicals_formed": "[N-]=[N+]=NC(=O)[CH]Br + hydrogen atom ([H])", "bond_dissociation_enthalpy_kcal_per_mol": 92.0}

NC(=O)c1nc2ccccc2[nH]1:

{"bond": "C-N", "radicals_formed": "amino radical ([NH2]) + O=[C]c1nc2ccccc2[nH]1", "bond_dissociation_enthalpy_kcal_per_mol": 106.6}
{"bond": "C-C", "radicals_formed": "N[C]=O + [c]1nc2ccccc2[nH]1", "bond_dissociation_enthalpy_kcal_per_mol": 110.2}
{"bond": "N-H", "radicals_formed": "[NH]C(=O)c1nc2ccccc2[nH]1 + hydrogen atom ([H])", "bond_dissociation_enthalpy_kcal_per_mol": 116.4}
{"bond": "C-H", "radicals_formed": "NC(=O)c1nc2[c]cccc2[nH]1 + hydrogen atom ([H])", "bond_dissociation_enthalpy_kcal_per_mol": 114.6}
{"bond": "C-H", "radicals_formed": "NC(=O)c1nc2c[c]ccc2[nH]1 + hydrogen atom ([H])", "bond_dissociation_enthalpy_kcal_per_mol": 113.2}
{"bond": "C-H", "radicals_formed": "NC(=O)c1nc2cc[c]cc2[nH]1 + hydrogen atom ([H])", "bond_dissociation_enthalpy_kcal_per_mol": 113.2}
{"bond": "C-H", "radicals_formed": "NC(=O)c1nc2ccc[c]c2[nH]1 + hydrogen atom ([H])", "bond_dissociation_enthalpy_kcal_per_mol": 113.9}
{"bond": "N-H", "radicals_formed": "NC(=O)C1=Nc2ccccc2[N]1 + hydrogen atom ([H])", "bond_dissociation_enthalpy_kcal_per_mol": 106.5}

[N-]=[N+]=NCC(=O)OCO:

{"bond": "C-N", "radicals_formed": "[N]=[N+]=[N-] + [CH2]C(=O)OCO", "bond_dissociation_enthalpy_kcal_per_mol": 65.6}
{"bond": "C-C", "radicals_formed": "[CH2]N=[N+]=[N-] + O=[C]OCO", "bond_dissociation_enthalpy_kcal_per_mol": 83.5}
{"bond": "C-O", "radicals_formed": "[N-]=[N+]=NC[C]=O + [O]CO", "bond_dissociation_enthalpy_kcal_per_mol": 98.6}
{"bond": "C-O", "radicals_formed": "[CH2]OC(=O)CN=[N+]=[N-] + hydroxyl radical ([OH])", "bond_dissociation_enthalpy_kcal_per_mol": 100.9}
{"bond": "C-H", "radicals_formed": "[N-]=[N+]=N[CH]C(=O)OCO + hydrogen atom ([H])", "bond_dissociation_enthalpy_kcal_per_mol": 82.9}
{"bond": "C-H", "radicals_formed": "[N-]=[N+]=NCC(=O)O[CH]O + hydrogen atom ([H])", "bond_dissociation_enthalpy_kcal_per_mol": 98.6}
{"bond": "O-H", "radicals_formed": "[N-]=[N+]=NCC(=O)OC[O] + hydrogen atom ([H])", "bond_dissociation_enthalpy_kcal_per_mol": 107.5}

CC(=O)c1cnc(C#N)cn1:

{"bond": "C-C", "radicals_formed": "methyl radical ([CH3]) + N#Cc1cnc([C]=O)cn1", "bond_dissociation_enthalpy_kcal_per_mol": 89.6}
{"bond": "C-C", "radicals_formed": "acetyl radical (C[C]=O) + N#Cc1cn[c]cn1", "bond_dissociation_enthalpy_kcal_per_mol": 93.3}
{"bond": "C-C", "radicals_formed": "CC(=O)c1cn[c]cn1 + [C]#N", "bond_dissociation_enthalpy_kcal_per_mol": 124.3}
{"bond": "C-H", "radicals_formed": "[CH2]C(=O)c1cnc(C#N)cn1 + hydrogen atom ([H])", "bond_dissociation_enthalpy_kcal_per_mol": 95.5}
{"bond": "C-H", "radicals_formed": "CC(=O)c1[c]nc(C#N)cn1 + hydrogen atom ([H])", "bond_dissociation_enthalpy_kcal_per_mol": 110.1}
{"bond": "C-H", "radicals_formed": "CC(=O)c1cnc(C#N)[c]n1 + hydrogen atom ([H])", "bond_dissociation_enthalpy_kcal_per_mol": 109.1}

C#Cc1ccccc1Cc1ccccc1:

{"bond": "C-C", "radicals_formed": "[C]#C + [c]1ccccc1Cc1ccccc1", "bond_dissociation_enthalpy_kcal_per_mol": 140.5}
{"bond": "C-C", "radicals_formed": "C#Cc1[c]cccc1 + benzyl radical ([CH2]c1ccccc1)", "bond_dissociation_enthalpy_kcal_per_mol": 92.7}
{"bond": "C-C", "radicals_formed": "C#Cc1ccccc1[CH2] + phenyl radical ([c]1ccccc1)", "bond_dissociation_enthalpy_kcal_per_mol": 90.3}
{"bond": "C-H", "radicals_formed": "[C]#Cc1ccccc1Cc1ccccc1 + hydrogen atom ([H])", "bond_dissociation_enthalpy_kcal_per_mol": 129.8}
{"bond": "C-H", "radicals_formed": "C#Cc1[c]cccc1Cc1ccccc1 + hydrogen atom ([H])", "bond_dissociation_enthalpy_kcal_per_mol": 113.8}
{"bond": "C-H", "radicals_formed": "C#Cc1c[c]ccc1Cc1ccccc1 + hydrogen atom ([H])", "bond_dissociation_enthalpy_kcal_per_mol": 113.2}
{"bond": "C-H", "radicals_formed": "C#Cc1cc[c]cc1Cc1ccccc1 + hydrogen atom ([H])", "bond_dissociation_enthalpy_kcal_per_mol": 112.9}
{"bond": "C-H", "radicals_formed": "C#Cc1ccc[c]c1Cc1ccccc1 + hydrogen atom ([H])", "bond_dissociation_enthalpy_kcal_per_mol": 112.8}
{"bond": "C-H", "radicals_formed": "C#Cc1ccccc1[CH]c1ccccc1 + hydrogen atom ([H])", "bond_dissociation_enthalpy_kcal_per_mol": 83.2}
{"bond": "C-H", "radicals_formed": "C#Cc1ccccc1Cc1[c]cccc1 + hydrogen atom ([H])", "bond_dissociation_enthalpy_kcal_per_mol": 112.7}
{"bond": "C-H", "radicals_formed": "C#Cc1ccccc1Cc1c[c]ccc1 + hydrogen atom ([H])", "bond_dissociation_enthalpy_kcal_per_mol": 112.6}
{"bond": "C-H", "radicals_formed": "C#Cc1ccccc1Cc1cc[c]cc1 + hydrogen atom ([H])", "bond_dissociation_enthalpy_kcal_per_mol": 113.0}

O=C1CC(Br)CCN1O:

{"bond": "C-Br", "radicals_formed": "O=C1C[CH]CCN1O + bromine atom ([Br])", "bond_dissociation_enthalpy_kcal_per_mol": 70.4}
{"bond": "N-O", "radicals_formed": "O=C1CC(Br)CC[N]1 + hydroxyl radical ([OH])", "bond_dissociation_enthalpy_kcal_per_mol": 72.2}
{"bond": "C-H", "radicals_formed": "O=C1[CH]C(Br)CCN1O + hydrogen atom ([H])", "bond_dissociation_enthalpy_kcal_per_mol": 92.6}
{"bond": "C-H", "radicals_formed": "O=C1C[C](Br)CCN1O + hydrogen atom ([H])", "bond_dissociation_enthalpy_kcal_per_mol": 97.8}
{"bond": "C-H", "radicals_formed": "O=C1CC(Br)[CH]CN1O + hydrogen atom ([H])", "bond_dissociation_enthalpy_kcal_per_mol": 97.8}
{"bond": "C-H", "radicals_formed": "O=C1CC(Br)C[CH]N1O + hydrogen atom ([H])", "bond_dissociation_enthalpy_kcal_per_mol": 92.0}
{"bond": "O-H", "radicals_formed": "[O]N1CCC(Br)CC1=O + hydrogen atom ([H])", "bond_dissociation_enthalpy_kcal_per_mol": 84.2}

COC(=O)CNS(=O)(=O)CF:

{"bond": "C-O", "radicals_formed": "methyl radical ([CH3]) + [O]C(=O)CNS(=O)(=O)CF", "bond_dissociation_enthalpy_kcal_per_mol": 91.0}
{"bond": "C-O", "radicals_formed": "methoxy radical (C[O]) + O=[C]CNS(=O)(=O)CF", "bond_dissociation_enthalpy_kcal_per_mol": 102.5}
{"bond": "C-C", "radicals_formed": "CO[C]=O + [CH2]NS(=O)(=O)CF", "bond_dissociation_enthalpy_kcal_per_mol": 89.2}
{"bond": "C-N", "radicals_formed": "[CH2]C(=O)OC + [NH]S(=O)(=O)CF", "bond_dissociation_enthalpy_kcal_per_mol": 88.4}
{"bond": "N-S", "radicals_formed": "COC(=O)C[NH] + O=[S](=O)CF", "bond_dissociation_enthalpy_kcal_per_mol": 76.7}
{"bond": "C-S", "radicals_formed": "COC(=O)CN[S](=O)=O + [CH2]F", "bond_dissociation_enthalpy_kcal_per_mol": 71.1}
{"bond": "C-F", "radicals_formed": "[CH2]S(=O)(=O)NCC(=O)OC + fluorine atom ([F])", "bond_dissociation_enthalpy_kcal_per_mol": 109.4}
{"bond": "C-H", "radicals_formed": "[CH2]OC(=O)CNS(=O)(=O)CF + hydrogen atom ([H])", "bond_dissociation_enthalpy_kcal_per_mol": 100.4}
{"bond": "C-H", "radicals_formed": "COC(=O)[CH]NS(=O)(=O)CF + hydrogen atom ([H])", "bond_dissociation_enthalpy_kcal_per_mol": 87.6}
{"bond": "N-H", "radicals_formed": "COC(=O)C[N]S(=O)(=O)CF + hydrogen atom ([H])", "bond_dissociation_enthalpy_kcal_per_mol": 107.3}
{"bond": "C-H", "radicals_formed": "COC(=O)CNS(=O)(=O)[CH]F + hydrogen atom ([H])", "bond_dissociation_enthalpy_kcal_per_mol": 100.9}

FC(F)(F)N1CCC(c2ccccc2)C1:

{"bond": "C-F", "radicals_formed": "fluorine atom ([F]) + F[C](F)N1CCC(c2ccccc2)C1", "bond_dissociation_enthalpy_kcal_per_mol": 124.6}
{"bond": "C-N", "radicals_formed": "F[C](F)F + c1ccc(C2CC[N]C2)cc1", "bond_dissociation_enthalpy_kcal_per_mol": 94.4}
{"bond": "C-C", "radicals_formed": "FC(F)(F)N1C[CH]CC1 + phenyl radical ([c]1ccccc1)", "bond_dissociation_enthalpy_kcal_per_mol": 100.0}
{"bond": "C-H", "radicals_formed": "FC(F)(F)N1[CH]CC(c2ccccc2)C1 + hydrogen atom ([H])", "bond_dissociation_enthalpy_kcal_per_mol": 93.2}
{"bond": "C-H", "radicals_formed": "FC(F)(F)N1C[CH]C(c2ccccc2)C1 + hydrogen atom ([H])", "bond_dissociation_enthalpy_kcal_per_mol": 97.5}
{"bond": "C-H", "radicals_formed": "FC(F)(F)N1CC[C](c2ccccc2)C1 + hydrogen atom ([H])", "bond_dissociation_enthalpy_kcal_per_mol": 84.4}
{"bond": "C-H", "radicals_formed": "FC(F)(F)N1CCC(c2[c]cccc2)C1 + hydrogen atom ([H])", "bond_dissociation_enthalpy_kcal_per_mol": 111.7}
{"bond": "C-H", "radicals_formed": "FC(F)(F)N1CCC(c2c[c]ccc2)C1 + hydrogen atom ([H])", "bond_dissociation_enthalpy_kcal_per_mol": 112.6}
{"bond": "C-H", "radicals_formed": "FC(F)(F)N1CCC(c2cc[c]cc2)C1 + hydrogen atom ([H])", "bond_dissociation_enthalpy_kcal_per_mol": 113.0}
{"bond": "C-H", "radicals_formed": "FC(F)(F)N1[CH]C(c2ccccc2)CC1 + hydrogen atom ([H])", "bond_dissociation_enthalpy_kcal_per_mol": 93.0}